# Calculated geometry (isolated molecules, Å, at the energy minimum)

44
C16H26NP
C 0.5439 0.2537 2.7968
H -3.0032 -2.4202 1.0737
C 0.5251 0.1366 -2.4759
H -1.1948 1.1522 -1.7076
H 3.0059 -1.0621 -0.3795
C -1.1461 -2.9877 -1.0678
H 0.4981 0.5804 -3.4713
C 0.8007 3.5823 -1.8886
H -0.7052 1.9797 3.1012
H -4.0586 -1.1455 0.4303
P -2.0814 -1.4038 -0.9723
C 1.4364 0.2093 0.3583
N 2.2526 1.4321 0.4320
H 2.2104 1.9711 -0.4221
C -0.6878 1.5602 1.0024
C -3.4107 -1.9780 0.1620
C 1.4845 -0.4062 1.7667
H 3.2213 1.1738 0.5804
H 2.3426 -0.9702 -2.7879
H 1.0620 0.3620 3.7498
H -0.3018 -0.4096 2.9919
C 1.9488 -0.2358 -2.0839
H -0.7621 -1.1805 1.0361
H -2.3866 0.4144 1.9384
H 1.1594 4.5670 -2.0592
H -0.8587 -3.3453 -0.0769
H -1.7817 -3.7374 -1.5395
C -0.1251 1.1087 -1.4769
C -1.1192 -0.4650 0.2945
C 0.3873 2.4682 -1.6780
H -0.8425 2.5714 0.6258
H 2.5954 0.6420 -2.1569
H -4.0157 -2.7242 -0.3523
H 1.2697 -1.4748 1.7040
H -2.7186 1.0518 0.3190
C -0.0014 0.6054 -0.0200
H 2.5212 -0.3289 2.1026
C 1.9849 -0.7929 -0.6661
H 0.8292 2.3265 2.3026
C 0.0083 1.6156 2.3571
H 1.3912 -1.7111 -0.6210
H -0.2514 -2.8796 -1.6786
C -1.9390 0.6602 0.9752
H -0.0872 -0.7657 -2.5187

Structure: C#C[C@H]1CCC[C@]2(N)CCC[C@@H]3C[C@@H](P(C)C)[C@]312